Calculated bond dissociation enthalpy by substituent (gas phase, 298.15 K, ±0.02 eV)

| substituent | molecule | product | bond dissociation enthalpy (eV) |
| --- | --- | --- | --- |
| acetamido | CCC(N)C(=O)NCNC(C)=O | CCC(N)C(=O)[N]CNC(C)=O + [H] | 4.851 |
| trifluoromethyl | CCC(N)C(=O)NCC(F)(F)F | CCC(N)C(=O)[N]CC(F)(F)F + [H] | 4.821 |
| methoxycarbonyl | CCC(N)C(=O)NCC(=O)OC | CCC(N)C(=O)[N]CC(=O)OC + [H] | 4.728 |
| methylthio | CCC(N)C(=O)NCSC | CCC(N)C(=O)[N]CSC + [H] | 4.709 |
| cyclopropyl | CCC(N)C(=O)NCC1CC1 | CCC(N)C(=O)[N]CC1CC1 + [H] | 4.763 |
| vinyl | C=CCNC(=O)C(N)CC | C=CC[N]C(=O)C(N)CC + [H] | 4.753 |
| benzyl | CCC(N)C(=O)NCCc1ccccc1 | CCC(N)C(=O)[N]CCc1ccccc1 + [H] | 4.784 |
| carbamoyl | CCC(N)C(=O)NCC(N)=O | CCC(N)C(=O)[N]CC(N)=O + [H] | 4.809 |